Relaxed molecules: calculated positions (Å); atoms in the order of the SMILES, hydrogens last

C[Si](C)(C)/C=C\c1ccc([N+](=O)[O-])cc1

C1: at (-0.974, 3.287, 1.933)
Si2: at (-0.399, 1.572, 1.466)
C3: at (0.112, 0.678, 3.028)
C4: at (-1.804, 0.679, 0.622)
C5: at (1.066, 1.853, 0.326)
C6: at (1.537, 1.151, -0.719)
C7: at (1.085, -0.185, -1.146)
C8: at (0.893, -1.216, -0.223)
C9: at (0.460, -2.468, -0.631)
C10: at (0.226, -2.678, -1.981)
N11: at (-0.239, -3.998, -2.421)
O12: at (-0.434, -4.162, -3.617)
O13: at (-0.406, -4.856, -1.565)
C14: at (0.428, -1.688, -2.930)
C15: at (0.870, -0.445, -2.503)
H16: at (-1.825, 3.238, 2.614)
H17: at (-1.286, 3.851, 1.052)
H18: at (-0.183, 3.851, 2.428)
H19: at (0.953, 1.182, 3.506)
H20: at (-0.716, 0.668, 3.738)
H21: at (0.403, -0.357, 2.845)
H22: at (-2.687, 0.710, 1.263)
H23: at (-2.061, 1.166, -0.321)
H24: at (-1.582, -0.364, 0.407)
H25: at (1.558, 2.814, 0.475)
H26: at (2.316, 1.585, -1.339)
H27: at (1.104, -1.036, 0.821)
H28: at (0.309, -3.275, 0.069)
H29: at (0.241, -1.900, -3.971)
H30: at (1.033, 0.341, -3.228)

Double bonds: C5=C6, N11=O12
Aromatic bonds: C7:C8, C7:C15, C8:C9, C9:C10, C10:C14, C14:C15

CS(=O)(=O)[C@H](F)Cc1ccccc1

C1: at (-1.736, 3.549, -0.706)
S2: at (-1.817, 1.900, -1.324)
O3: at (-3.085, 1.329, -0.973)
O4: at (-1.371, 1.903, -2.684)
C5: at (-0.591, 1.027, -0.326)
F6: at (0.589, 1.734, -0.391)
C7: at (-0.414, -0.378, -0.859)
C8: at (0.485, -1.193, 0.031)
C9: at (1.870, -1.136, -0.116)
C10: at (2.699, -1.869, 0.725)
C11: at (2.152, -2.667, 1.724)
C12: at (0.772, -2.729, 1.877)
C13: at (-0.056, -1.994, 1.035)
H14: at (-0.738, 3.942, -0.877)
H15: at (-1.994, 3.548, 0.349)
H16: at (-2.473, 4.109, -1.276)
H17: at (-0.946, 1.042, 0.706)
H18: at (-1.403, -0.834, -0.923)
H19: at (-0.014, -0.302, -1.869)
H20: at (2.298, -0.517, -0.894)
H21: at (3.771, -1.818, 0.598)
H22: at (2.796, -3.240, 2.375)
H23: at (0.339, -3.352, 2.646)
H24: at (-1.130, -2.052, 1.150)

Double bonds: S2=O3, S2=O4
Aromatic bonds: C8:C9, C8:C13, C9:C10, C10:C11, C11:C12, C12:C13

C[S@](=O)[C@@H]1NC(=O)[C@H]1[SiH3]

C1: at (1.596, 1.582, -1.124)
S2: at (0.998, 1.772, 0.560)
O3: at (1.932, 1.034, 1.439)
C4: at (-0.463, 0.698, 0.323)
N5: at (-1.228, 0.529, 1.538)
C6: at (-0.944, -0.810, 1.683)
O7: at (-1.254, -1.623, 2.505)
C8: at (-0.136, -0.818, 0.372)
Si9: at (-0.830, -1.875, -1.008)
H10: at (1.747, 0.524, -1.333)
H11: at (0.884, 2.025, -1.819)
H12: at (2.544, 2.111, -1.176)
H13: at (-1.025, 1.076, -0.535)
H14: at (-1.705, 1.186, 2.134)
H15: at (0.921, -1.007, 0.570)
H16: at (-0.666, -3.304, -0.696)
H17: at (-0.115, -1.552, -2.260)
H18: at (-2.258, -1.544, -1.177)

Double bonds: S2=O3, C6=O7

CCC[C@](O)(OC)[S@](C)=O

C1: at (0.271, -3.130, -0.331)
C2: at (0.170, -1.756, 0.316)
C3: at (0.485, -0.651, -0.683)
C4: at (0.433, 0.747, -0.110)
O5: at (0.664, 1.688, -1.083)
O6: at (1.339, 0.781, 0.946)
C7: at (1.605, 2.055, 1.525)
S8: at (-1.270, 1.236, 0.596)
C9: at (-2.316, 0.568, -0.700)
O10: at (-1.256, 2.719, 0.340)
H11: at (1.276, -3.298, -0.719)
H12: at (-0.426, -3.223, -1.165)
H13: at (0.049, -3.922, 0.382)
H14: at (-0.832, -1.619, 0.731)
H15: at (0.860, -1.681, 1.155)
H16: at (1.502, -0.775, -1.061)
H17: at (-0.180, -0.702, -1.545)
H18: at (0.147, 2.482, -0.825)
H19: at (1.912, 2.771, 0.765)
H20: at (0.737, 2.444, 2.058)
H21: at (2.420, 1.895, 2.223)
H22: at (-3.301, 0.994, -0.524)
H23: at (-1.931, 0.895, -1.663)
H24: at (-2.360, -0.516, -0.631)

Double bond: S8=O10